Enthalpies of homolysis (computed, isolated molecules, 298.15 K, some bonds left out, ±0.6 kcal/mol):

CC#CC1C(=O)NC1Cc1ccccc1:

bond: radicals formed; enthalpy of homolysis (kcal/mol)
- C-C: methyl radical ([CH3]) + [C]#CC1C(=O)NC1Cc1ccccc1; 126.0
- C-C: [C]#CC + O=C1[CH]C(Cc2ccccc2)N1; 125.0
- C-H: CC#CC1C(=O)NC1Cc1cc[c]cc1 + hydrogen atom ([H]); 113.0
- C-H: CC#CC1C(=O)NC1Cc1c[c]ccc1 + hydrogen atom ([H]); 112.6
- C-H: CC#CC1C(=O)NC1Cc1[c]cccc1 + hydrogen atom ([H]); 112.5
- N-H: CC#CC1C(=O)[N]C1Cc1ccccc1 + hydrogen atom ([H]); 108.7
- C-C: [CH2]C1NC(=O)C1C#CC + phenyl radical ([c]1ccccc1); 103.4
- C-H: CC#CC1[C](Cc2ccccc2)NC1=O + hydrogen atom ([H]); 97.6
- C-H: [CH2]C#CC1C(=O)NC1Cc1ccccc1 + hydrogen atom ([H]); 91.1
- C-H: CC#CC1C(=O)NC1[CH]c1ccccc1 + hydrogen atom ([H]); 88.7
- C-H: CC#C[C]1C(=O)NC1Cc1ccccc1 + hydrogen atom ([H]); 87.9
- C-C: CC#CC1[CH]NC1=O + benzyl radical ([CH2]c1ccccc1); 79.5

CC#CC1C(=O)NC1Oc1ccccc1:

- C-C: methyl radical ([CH3]) + [C]#CC1C(=O)NC1Oc1ccccc1; 126.6
- C-C: [C]#CC + O=C1[CH]C(Oc2ccccc2)N1; 126.1
- C-H: CC#CC1C(=O)NC1Oc1cc[c]cc1 + hydrogen atom ([H]); 113.7
- C-H: CC#CC1C(=O)NC1Oc1[c]cccc1 + hydrogen atom ([H]); 112.9
- C-H: CC#CC1C(=O)NC1Oc1c[c]ccc1 + hydrogen atom ([H]); 112.6
- C-O: CC#CC1C(=O)NC1[O] + phenyl radical ([c]1ccccc1); 100.5
- C-H: CC#CC1[C](Oc2ccccc2)NC1=O + hydrogen atom ([H]); 98.7
- C-H: [CH2]C#CC1C(=O)NC1Oc1ccccc1 + hydrogen atom ([H]); 91.2
- C-H: CC#C[C]1C(=O)NC1Oc1ccccc1 + hydrogen atom ([H]); 89.5
- C-O: CC#CC1[CH]NC1=O + phenoxy radical ([O]c1ccccc1); 71.5